Deprotonation enthalpies of Fc1ccc(F)[nH]1 (calculated, isolated molecules, 298.15 K, from a machine-learned potential, ±1.8 kJ/mol)

ion formed: atom | deprotonation enthalpy (kJ/mol)
Fc1ccc(F)[n-]1: N | 1413